**Calculated tautomers (isolated molecules, 298.15 K, from a machine-learned potential, ±0.02 eV)**

tautomer A	tautomer B	ΔH (A to B) (eV)	ΔG (A to B) (eV)
c1ccc(Cc2ccnc(C3CC3)n2)cc1	C1=CC(=Cc2ccccc2)NC(C2CC2)=N1	0.580	0.577
c1ccc(Cc2ccnc(C3CC3)n2)cc1	C1=CC(=Cc2ccccc2)N=C(C2CC2)N1	0.718	0.702
C#Cc1cc(-c2ccccc2)nc(O)n1	C#Cc1cc(-c2ccccc2)[nH]c(=O)n1	0.170	0.154
C#Cc1cc(-c2ccccc2)nc(O)n1	C#Cc1cc(-c2ccccc2)nc(=O)[nH]1	0.107	0.092
C#Cc1cc(Br)nc(C(C)C)n1	C#CC1=NC(=C(C)C)NC(Br)=C1	1.018	0.961
C#Cc1cc(C(C)C)nc(CC)n1	C#CC1=CC(=C(C)C)N=C(CC)N1	0.719	0.661
C#Cc1cc(C(C)C)nc(CC)n1	C#CC1=NC(=CC)NC(C(C)C)=C1	1.021	0.995
C#Cc1cc(C(C)C)nc(CC)n1	C#CC1=CC(=C(C)C)NC(CC)=N1	0.709	0.663
C#Cc1cc(C(C)C)nc(CC)n1	C#CC1=CC(C(C)C)=NC(=CC)N1	1.000	0.969
C#Cc1cc(C=O)nc(C)n1	C#CC1=NC(=C)NC(C=O)=C1	0.924	0.947
C#Cc1cc(C=O)nc(C)n1	C#CC1=CC(C=O)=NC(=C)N1	0.945	0.958
C#Cc1cc(CC)nc(C(=O)O)n1	C#CC1=NC(=C(O)O)NC(C=C)=C1	1.914	1.877
C#Cc1cc(CC)nc(C(=O)O)n1	C#CC1=CC(=CC)N=C(C(=O)O)N1	0.430	0.413
C#Cc1cc(CC)nc(C(=O)O)n1	C#CC1=NC(C(=O)O)NC(C=C)=C1	1.090	1.082
C#Cc1cc(CN)nc(C(C)C)n1	C#CC1=CC(CN)=NC(=C(C)C)N1	0.903	0.838
C#Cc1cc(CN)nc(C(C)C)n1	C#CC1=NC(=C(C)C)NC(CN)=C1	0.889	0.855